Relaxed molecules: calculated positions (Å); atoms in the order of the SMILES, hydrogens last

26
C7H16NOP
C -3.049 -1.808 -1.526
O -2.123 -2.830 -1.233
C -0.967 -2.427 -0.632
C -0.673 -1.177 -0.248
N 0.490 -0.791 0.444
C 1.469 -1.840 0.625
C 1.075 0.441 -0.075
P -0.003 1.913 0.246
C 1.113 3.175 -0.483
C 0.385 2.137 2.025
H -3.892 -2.286 -2.014
H -3.386 -1.310 -0.614
H -2.611 -1.061 -2.193
H -0.312 -3.269 -0.471
H -1.356 -0.361 -0.433
H 2.305 -1.450 1.201
H 1.024 -2.664 1.180
H 1.851 -2.230 -0.329
H 2.029 0.602 0.433
H 1.279 0.380 -1.155
H 2.139 3.068 -0.124
H 1.106 3.090 -1.570
H 0.752 4.169 -0.223
H -0.113 3.028 2.405
H 0.010 1.274 2.574
H 1.460 2.227 2.193

Bonds of each atom but hydrogen, with their lengths:
C1: O2 1.410, H11 1.085, H12 1.092, H13 1.093
O2: C1 1.410, C3 1.364
C3: O2 1.364, C4 1.340, H14 1.079
C4: C3 1.340, N5 1.407, H15 1.080
N5: C4 1.407, C6 1.446, C7 1.459
C6: N5 1.446, H16 1.088, H17 1.089, H18 1.099
C7: N5 1.459, P8 1.853, H19 1.093, H20 1.101
P8: C7 1.853, C9 1.836, C10 1.835
C9: P8 1.836, H21 1.092, H22 1.090, H23 1.089
C10: P8 1.835, H24 1.089, H25 1.089, H26 1.092

Double bond: C3=C4

SMILES: CO/C=C/N(C)CP(C)C


23
C7H13NO2
C -1.341 1.016 -2.322
N -0.418 1.123 -1.194
C 0.253 2.420 -1.208
C 0.552 0.067 -1.246
C 0.645 -0.897 -0.333
C -0.187 -1.074 0.906
O -1.107 -0.042 1.157
C 0.725 -1.197 2.103
C 0.428 -2.147 3.167
O 1.449 -2.424 2.197
H -2.077 1.813 -2.258
H -0.818 1.096 -3.284
H -1.852 0.057 -2.280
H -0.495 3.210 -1.159
H 0.851 2.559 -2.118
H 0.906 2.499 -0.343
H 1.228 0.081 -2.102
H 1.406 -1.656 -0.473
H -0.714 -2.033 0.812
H -1.069 0.563 0.389
H 1.299 -0.307 2.336
H 0.793 -1.963 4.169
H -0.457 -2.764 3.083

Bonds of each atom but hydrogen, with their lengths:
C1: N2 1.461, H11 1.087, H12 1.098, H13 1.087
N2: C1 1.461, C3 1.460, C4 1.435
C3: N2 1.460, H14 1.089, H15 1.098, H16 1.087
C4: N2 1.435, C5 1.331, H17 1.091
C5: C4 1.331, C6 1.503, H18 1.084
C6: C5 1.503, O7 1.405, C8 1.510, H19 1.098
O7: C6 1.405, H20 0.978
C8: C6 1.510, C9 1.457, O10 1.428, H21 1.084
C9: C8 1.457, O10 1.435, H22 1.082, H23 1.082
O10: C8 1.428, C9 1.435

Double bond: C4=C5

SMILES: CN(C)/C=C\[C@H](O)[C@H]1CO1


22
C7H11NO3
C 0.910 2.217 3.200
C 0.909 1.370 2.174
O -0.134 1.290 1.305
C -0.135 0.126 0.477
C -1.006 0.453 -0.690
C -0.881 0.002 -1.942
C 0.198 -0.909 -2.396
N 0.406 -0.910 -3.734
O 0.860 -1.620 -1.648
C -0.680 -1.053 1.287
O -0.801 -2.233 0.537
H 1.780 2.276 3.833
H 0.061 2.851 3.404
H 1.749 0.719 1.956
H 0.882 -0.096 0.148
H -1.820 1.130 -0.463
H -1.588 0.332 -2.692
H 1.154 -1.471 -4.096
H -0.059 -0.261 -4.338
H -0.023 -1.191 2.153
H -1.670 -0.786 1.662
H -0.111 -2.231 -0.141

Bonds of each atom but hydrogen, with their lengths:
C1: C2 1.330, H12 1.078, H13 1.079
C2: C1 1.330, O3 1.360, H14 1.085
O3: C2 1.360, C4 1.428
C4: O3 1.428, C5 1.492, C10 1.531, H15 1.092
C5: C4 1.492, C6 1.337, H16 1.083
C6: C5 1.337, C7 1.483, H17 1.082
C7: C6 1.483, N8 1.354, O9 1.226
N8: C7 1.354, H18 1.003, H19 1.001
O9: C7 1.226
C10: C4 1.531, O11 1.403, H20 1.096, H21 1.092
O11: C10 1.403, H22 0.967

Double bonds: C1=C2, C5=C6, C7=O9

SMILES: C=CO[C@H](/C=C\C(N)=O)CO


21
C7H11NOS
C 0.047 -3.050 -0.478
S 1.284 -2.210 0.527
C 1.219 -0.580 -0.201
C 1.070 -0.486 -1.736
O 1.672 -0.900 -2.689
N -0.071 0.254 -1.600
C -0.097 0.250 -0.133
C -0.016 1.588 0.524
C -1.288 2.291 0.910
C -0.406 1.693 1.970
H -0.939 -2.604 -0.356
H 0.012 -4.076 -0.124
H 0.339 -3.041 -1.526
H 2.082 -0.029 0.169
H -0.654 0.704 -2.287
H -0.934 -0.324 0.273
H 0.804 2.210 0.187
H -2.220 1.789 0.695
H -1.317 3.366 0.823
H -0.745 0.791 2.456
H 0.160 2.364 2.597

Bonds of each atom but hydrogen, with their lengths:
C1: S2 1.802, H11 1.089, H12 1.086, H13 1.088
S2: C1 1.802, C3 1.786
C3: S2 1.786, C4 1.545, C7 1.557, H14 1.089
C4: C3 1.545, O5 1.201, N6 1.367
O5: C4 1.201
N6: C4 1.367, C7 1.467, H15 1.007
C7: C3 1.557, N6 1.467, C8 1.493, H16 1.093
C8: C7 1.493, C9 1.504, C10 1.501, H17 1.083
C9: C8 1.504, C10 1.503, H18 1.080, H19 1.079
C10: C8 1.501, C9 1.503, H20 1.079, H21 1.079

Double bond: C4=O5

SMILES: CS[C@H]1C(=O)N[C@@H]1C1CC1